Proton affinities, computed (gas phase, 298.15 K, ±2 kJ/mol)

NCc1ccc(CO)nc1:

ion formed	atom	proton affinity (kJ/mol)
NCc1ccc(CO)[nH+]c1	N	973
[NH3+]Cc1ccc(CO)nc1	N	903

NCc1ccc(Cc2ccccc2)cn1:

ion formed	atom	proton affinity (kJ/mol)
NCc1ccc(Cc2ccccc2)c[nH+]1	N	999
[NH3+]Cc1ccc(Cc2ccccc2)cn1	N	965

NCc1ccc(Cc2ccccc2)nc1:

ion formed	atom	proton affinity (kJ/mol)
NCc1ccc(Cc2ccccc2)[nH+]c1	N	991
[NH3+]Cc1ccc(Cc2ccccc2)nc1	N	913

NCc1ccc(F)nc1:

ion formed	atom	proton affinity (kJ/mol)
NCc1ccc(F)[nH+]c1	N	911
[NH3+]Cc1ccc(F)nc1	N	889

NCc1ccc(N)nc1:

ion formed	atom	proton affinity (kJ/mol)
NCc1ccc(N)[nH+]c1	N	965
Nc1ccc(C[NH3+])cn1	N	929
NCc1ccc([NH3+])nc1	N	887

NCc1ccc(O)nc1:

ion formed	atom	proton affinity (kJ/mol)
NCc1ccc(O)[nH+]c1	N	939
[NH3+]Cc1ccc(O)nc1	N	911
NCc1ccc([OH2+])nc1	O	755

NCc1ccc(S)cn1:

ion formed	atom	proton affinity (kJ/mol)
NCc1ccc(S)c[nH+]1	N	973
[NH3+]Cc1ccc(S)cn1	N	950
NCc1ccc([SH2+])cn1	S	784

NCc1ccc([N+](=O)[O-])cn1:

ion formed	atom	proton affinity (kJ/mol)
NCc1ccc([N+](=O)[O-])c[nH+]1	N	926
[NH3+]Cc1ccc([N+](=O)[O-])cn1	N	914

Nc1ccc(-c2ccccc2)cn1:

ion formed	atom	proton affinity (kJ/mol)
Nc1ccc(-c2ccccc2)c[nH+]1	N	959
[NH3+]c1ccc(-c2ccccc2)cn1	N	882

Nc1ccc(-c2ccccc2)nc1:

ion formed	atom	proton affinity (kJ/mol)
Nc1ccc(-c2ccccc2)[nH+]c1	N	974
[NH3+]c1ccc(-c2ccccc2)nc1	N	865

Nc1ccc(C(=O)O)cn1:

ion formed	atom	proton affinity (kJ/mol)
Nc1ccc(C(=O)O)c[nH+]1	N	926
Nc1ccc(C(O)=[OH+])cn1	O	854
[NH3+]c1ccc(C(=O)O)cn1	N	846

Nc1ccc(C(F)(F)F)cn1:

ion formed	atom	proton affinity (kJ/mol)
Nc1ccc(C(F)(F)F)c[nH+]1	N	912
[NH3+]c1ccc(C(F)(F)F)cn1	N	835